A relaxed molecule, calculated positions (Å). Atoms in no particular order

atom x y z
C1 -1.566 -0.994 -0.344
H2 -2.560 -0.728 0.011
O3 2.695 1.309 0.058
C4 -0.379 0.508 1.346
H5 -1.122 1.199 1.734
O6 1.117 -0.013 -1.882
H7 1.130 -1.160 -0.162
C8 0.852 -0.157 -0.517
H9 2.005 0.356 -1.954
H10 -0.341 -0.379 1.983
H11 -1.637 -1.231 -1.403
C12 1.622 0.846 0.321
H13 -0.892 1.028 -0.670
C14 -0.583 0.137 -0.120
H15 -1.244 -1.891 0.187
O16 0.903 1.172 1.410

Bonds of each atom but hydrogen, with their lengths:
C1: H2 1.088, H11 1.088, C14 1.515, H15 1.091
O3: C12 1.198
C4: H5 1.086, H10 1.093, C14 1.526, O16 1.445
O6: C8 1.398, H9 0.964
C8: O6 1.398, H7 1.100, C12 1.517, C14 1.518
C12: O3 1.198, C8 1.517, O16 1.345
C14: C1 1.515, C4 1.526, C8 1.518, H13 1.092
O16: C4 1.445, C12 1.345

Double bond: O3=C12

SMILES: C[C@H]1COC(=O)[C@@H]1O

Atoms in the order of the SMILES: C1, C14, C4, O16, C12, O3, C8, O6